Reaction thermochemistry (computed, isolated molecules, 298.15 K, machine-learned potential, ±2 kJ/mol)

reaction	type	heat of reaction (kJ/mol)
O=P(O)(O)OCC(O)F + C -> CCOP(=O)(O)O + OCF	exchange of groups with methane	35
O=P(O)(O)OCC(O)F + ClCl -> O=P(O)(O)OCC(O)(F)Cl + Cl	chlorination of a saturated carbon	-122
CSC1C=CCOO1 + ClCl -> CSC1(Cl)C=CCOO1 + Cl	chlorination of a saturated carbon	-124
CSC1C=CCOO1 + Br -> CSC1CC(Br)COO1	addition of hydrogen bromide to the C=C bond	-75
CC(O)C(O)CN + ClCl -> NCC(O)C(O)CCl + Cl	chlorination of a saturated carbon	-119
CC(O)C(O)CN -> CC(O)C=CN + O	loss of water	41
C=CCC(N)CC#N + Cl -> CC(Cl)CC(N)CC#N	addition of hydrogen chloride to the C=C bond	-74
C=CCC(N)CC#N + Br -> CC(Br)CC(N)CC#N	addition of hydrogen bromide to the C=C bond	-79
CC(=O)CSCN(C)C + [H][H] -> CC(O)CSCN(C)C	hydrogenation of the C=O bond	-75
CC(=O)CSCN(C)C + CN -> CN=C(C)CSCN(C)C + O	imine formation with methylamine	-1
C#CC1CCCC1 + ClCl -> C#CC1(Cl)CCCC1 + Cl	chlorination of a saturated carbon	-126
C#CC1CCCC1 + C -> C#C + CC1CCCC1	exchange of groups with methane	29